Conformers (computed, gas phase, atoms numbered as in the SMILES, hydrogens last, from a machine-learned potential, ±0.4 kJ/mol)

**O=[N+]([O-])c1ccc(/C=C\OCCCl)cc1**

conformer: shape | ΔE (kJ/mol)
1: O1-N2-C4-C5 179°; C6-C7-C8-C9 3°; C8-C9-O10-C11 168°; C9-O10-C11-C12 -82°; O10-C11-C12-Cl13 -179° | 0.0
2: O1-N2-C4-C5 -1°; C6-C7-C8-C9 -178°; C8-C9-O10-C11 173°; C9-O10-C11-C12 -81°; O10-C11-C12-Cl13 180° | 0.1
3: O1-N2-C4-C5 -180°; C6-C7-C8-C9 172°; C8-C9-O10-C11 172°; C9-O10-C11-C12 178°; O10-C11-C12-Cl13 65° | 0.7
4: O1-N2-C4-C5 0°; C6-C7-C8-C9 -179°; C8-C9-O10-C11 179°; C9-O10-C11-C12 180°; O10-C11-C12-Cl13 -180° | 0.7
5: O1-N2-C4-C5 2°; C6-C7-C8-C9 6°; C8-C9-O10-C11 -158°; C9-O10-C11-C12 76°; O10-C11-C12-Cl13 62° | 1.6

**C#C[C@H]1CCC[C@H](N(C)c2nccc3cc(Cl)ccc23)[C@H](C#N)C1**

1: C6-C7-N8-C9 -43°; C7-N8-C10-N11 -119° | 0.0
2: C6-C7-N8-C9 -63°; C7-N8-C10-N11 118° | 2.1
3: C6-C7-N8-C9 -170°; C7-N8-C10-N11 28° | 4.9
4: C6-C7-N8-C9 49°; C7-N8-C10-N11 -27° | 6.1
5: C6-C7-N8-C9 54°; C7-N8-C10-N11 -24° | 7.7

**C#C[C@H]1CCC[C@H](N(C)c2nccc3cc(Cl)ccc23)[C@@H](C#N)C1**

1: C6-C7-N8-C9 -62°; C7-N8-C10-N11 -15° | 0.0
2: C6-C7-N8-C9 -60°; C7-N8-C10-N11 -116° | 0.5
3: C6-C7-N8-C9 -65°; C7-N8-C10-N11 -17° | 2.2
4: C6-C7-N8-C9 165°; C7-N8-C10-N11 -25° | 4.5
5: C6-C7-N8-C9 54°; C7-N8-C10-N11 -25° | 7.7